Computed bond strengths (isolated molecules, 298.15 K, machine-learned potential, ±3 kJ/mol):

O=C(O)CC(=O)Nc1cccc(S)c1:

bond,radicals formed,bond dissociation enthalpy (kJ/mol)
C-H,O=C(O)CC(=O)Nc1[c]ccc(S)c1 + [H] (hydrogen atom),478
C-H,O=C(O)CC(=O)Nc1cc[c]c(S)c1 + [H] (hydrogen atom),477
C-N,[NH]C(=O)CC(=O)O + Sc1c[c]ccc1,474
C-H,O=C(O)CC(=O)Nc1[c]c(S)ccc1 + [H] (hydrogen atom),473
C-H,O=C(O)CC(=O)Nc1c[c]cc(S)c1 + [H] (hydrogen atom),472
O-H,[O]C(=O)CC(=O)Nc1cccc(S)c1 + [H] (hydrogen atom),469
C-O,O=[C]CC(=O)Nc1cccc(S)c1 + [OH] (hydroxyl radical),463
N-H,O=C(O)CC(=O)[N]c1cccc(S)c1 + [H] (hydrogen atom),420
C-H,O=C(O)[CH]C(=O)Nc1cccc(S)c1 + [H] (hydrogen atom),386
C-C,O=[C]O + [CH2]C(=O)Nc1cccc(S)c1,374
C-S,O=C(O)CC(=O)Nc1c[c]ccc1 + [SH] (sulfanyl radical),368
C-N,O=[C]CC(=O)O + [NH]c1cccc(S)c1,367
C-C,[CH2]C(=O)O + O=[C]Nc1cccc(S)c1,353
S-H,O=C(O)CC(=O)Nc1cccc([S])c1 + [H] (hydrogen atom),338

O=CCC(=O)Nc1cccc(-c2ccccc2)c1:

bond,radicals formed,bond dissociation enthalpy (kJ/mol)
C-C,O=CCC(=O)Nc1c[c]ccc1 + [c]1ccccc1 (phenyl radical),494
C-H,O=CCC(=O)Nc1[c]ccc(-c2ccccc2)c1 + [H] (hydrogen atom),476
C-H,O=CCC(=O)Nc1cc[c]c(-c2ccccc2)c1 + [H] (hydrogen atom),473
C-H,O=CCC(=O)Nc1cccc(-c2cc[c]cc2)c1 + [H] (hydrogen atom),472
C-N,[NH]C(=O)CC=O + [c]1cccc(-c2ccccc2)c1,472
C-H,O=CCC(=O)Nc1c[c]cc(-c2ccccc2)c1 + [H] (hydrogen atom),471
C-H,O=CCC(=O)Nc1[c]c(-c2ccccc2)ccc1 + [H] (hydrogen atom),471
C-H,O=CCC(=O)Nc1cccc(-c2c[c]ccc2)c1 + [H] (hydrogen atom),471
C-H,O=CCC(=O)Nc1cccc(-c2[c]cccc2)c1 + [H] (hydrogen atom),471
N-H,O=CCC(=O)[N]c1cccc(-c2ccccc2)c1 + [H] (hydrogen atom),415
C-H,O=[C]CC(=O)Nc1cccc(-c2ccccc2)c1 + [H] (hydrogen atom),378
C-H,O=C[CH]C(=O)Nc1cccc(-c2ccccc2)c1 + [H] (hydrogen atom),374
C-N,O=[C]CC=O + [NH]c1cccc(-c2ccccc2)c1,363
C-C,[CH2]C=O + O=[C]Nc1cccc(-c2ccccc2)c1,339
C-C,[CH]=O (formyl radical) + [CH2]C(=O)Nc1cccc(-c2ccccc2)c1,335

O=CCC(=O)Nc1cccc(C(=O)O)c1:

bond,radicals formed,bond dissociation enthalpy (kJ/mol)
C-H,O=CCC(=O)Nc1[c]c(C(=O)O)ccc1 + [H] (hydrogen atom),480
C-H,O=CCC(=O)Nc1cc[c]c(C(=O)O)c1 + [H] (hydrogen atom),479
C-H,O=CCC(=O)Nc1[c]ccc(C(=O)O)c1 + [H] (hydrogen atom),474
C-N,[NH]C(=O)CC=O + O=C(O)c1c[c]ccc1,473
C-H,O=CCC(=O)Nc1c[c]cc(C(=O)O)c1 + [H] (hydrogen atom),473
C-O,O=[C]c1cccc(NC(=O)CC=O)c1 + [OH] (hydroxyl radical),459
O-H,[O]C(=O)c1cccc(NC(=O)CC=O)c1 + [H] (hydrogen atom),458
C-C,O=CCC(=O)Nc1c[c]ccc1 + O=[C]O,447
N-H,O=CCC(=O)[N]c1cccc(C(=O)O)c1 + [H] (hydrogen atom),418
C-H,O=[C]CC(=O)Nc1cccc(C(=O)O)c1 + [H] (hydrogen atom),379
C-H,O=C[CH]C(=O)Nc1cccc(C(=O)O)c1 + [H] (hydrogen atom),375
C-N,O=[C]CC=O + [NH]c1cccc(C(=O)O)c1,365
C-C,[CH2]C=O + O=[C]Nc1cccc(C(=O)O)c1,339
C-C,[CH]=O (formyl radical) + [CH2]C(=O)Nc1cccc(C(=O)O)c1,334